# Calculated isomers of C10H12N2O2 (gas phase, 298.15 K, ±0.2 kcal/mol)

isomer: relative enthalpy (kcal/mol)
CC(=O)N[C@@H]1N[C@H]1Oc1ccccc1: 0.0
CC(=O)N[C@@H]1N[C@@H]1Oc1ccccc1: 0.1